Bonds broken and formed (computed, gas phase, 298.15 K, bond dissociation enthalpies in kJ/mol, machine-learned potential, ±2 kJ/mol)

CC#CCCCCC + ClCl (chlorine) -> CCCCCC#CCCl + Cl (hydrogen chloride)
Broken: C-H in CC#CCCCCC 379, Cl-Cl in ClCl (chlorine) 242
Formed: C-Cl in CCCCCC#CCCl 293, H-Cl in Cl (hydrogen chloride) 431
ΔH = 621 - 724 = -103 kJ/mol